# Vibrations, calculated (gas phase, harmonic)

## C#CC[C@@H](C=C)OC/C=C/c1ccncc1, C14H15NO

Vibrational wavenumbers, cm⁻¹: 18, 25, 27, 67, 74, 85, 109, 126, 169, 246, 258, 279, 321, 330, 344, 368, 384, 420, 480, 497, 523, 582, 613, 643, 656, 677, 702, 748, 807, 842, 853, 869, 882, 942, 951, 962, 978, 992, 1000, 1004, 1009, 1019, 1030, 1089, 1096, 1108, 1115, 1141, 1153, 1224, 1243, 1245, 1266, 1281, 1304, 1314, 1321, 1344, 1359, 1368, 1375, 1405, 1445, 1464, 1484, 1498, 1531, 1601, 1644, 1693, 1706, 2180, 3022, 3030, 3055, 3096, 3102, 3139, 3140, 3150, 3158, 3171, 3174, 3190, 3202, 3235, 3464
Zero-point energy: 159.0 kcal/mol
Entropy at 298.15 K (vibrations below 60 cm^-1 counted as 60): 536.8 J/(mol K)
Rotational constants (GHz): 0.898, 0.228, 0.215

## C#CC/C=C/CO[C@@H](C#C)C=C, C11H12O

Vibrational wavenumbers, cm⁻¹: 29, 35, 58, 87, 117, 136, 176, 194, 222, 247, 265, 322, 325, 387, 407, 505, 564, 601, 644, 646, 654, 671, 679, 720, 736, 864, 889, 949, 956, 962, 1005, 1009, 1011, 1023, 1063, 1072, 1147, 1192, 1241, 1276, 1296, 1311, 1329, 1334, 1353, 1365, 1407, 1464, 1474, 1499, 1698, 1730, 2167, 2179, 3012, 3024, 3032, 3062, 3077, 3146, 3158, 3162, 3181, 3242, 3462, 3463
Zero-point energy: 121.1 kcal/mol
Entropy at 298.15 K (vibrations below 60 cm^-1 counted as 60): 483.7 J/(mol K)
Rotational constants (GHz): 1.570, 0.442, 0.384